Conformers, computed (isolated molecules, atoms numbered as in the SMILES, hydrogens last, ±0.1 kcal/mol)

**O/N=C/[C@H]1[C@@H](B(O)O)O[C@@H]2CCCN[C@@H]3CCN[C@]321**

conformer: shape, energy above the lowest (kcal/mol)
1: H20-O1-N2-C3 177°; N2-C3-C4-C5 122°; C4-C5-B6-O7 -127°; C5-B6-O7-H24 -179°; C5-B6-O8-H25 -3°; hydrogen bond O8-H···N18 1.87 Å, 0.00
2: H20-O1-N2-C3 -180°; N2-C3-C4-C5 -5°; C4-C5-B6-O7 -132°; C5-B6-O7-H24 -175°; C5-B6-O8-H25 -10°; hydrogen bond O8-H···N18 1.86 Å, 1.71
3: H20-O1-N2-C3 -176°; N2-C3-C4-C5 -38°; C4-C5-B6-O7 -73°; C5-B6-O7-H24 -177°; C5-B6-O8-H25 -3°; hydrogen bond O8-H···O9 2.14 Å, 1.96

**O/N=C/[C@H]1[C@@H]2CCCN[C@H]2CN[C@H]1CC(F)(F)C1CCCC1**

1: H23-O1-N2-C3 -180°; N2-C3-C4-C5 128°; N12-C13-C14-C15 -80°; C13-C14-C15-F16 -62°; C14-C15-C18-C19 61°; C3 on C4 equatorial; C6 on C5 equatorial; N9 on C10 equatorial; C14 on C13 axial; C4 on C5 equatorial; C11 on C10 equatorial, 0.00
2: H23-O1-N2-C3 179°; N2-C3-C4-C5 -21°; N12-C13-C14-C15 -86°; C13-C14-C15-F16 -59°; C14-C15-C18-C19 -76°; C3 on C4 equatorial; C6 on C5 equatorial; N9 on C10 equatorial; C14 on C13 axial; C4 on C5 equatorial; C11 on C10 equatorial, 3.02
3: H23-O1-N2-C3 179°; N2-C3-C4-C5 137°; N12-C13-C14-C15 -58°; C13-C14-C15-F16 -171°; C14-C15-C18-C19 -43°; C3 on C4 equatorial; C6 on C5 equatorial; N9 on C10 equatorial; C14 on C13 axial; C4 on C5 equatorial; C11 on C10 equatorial, 3.80
4: H23-O1-N2-C3 179°; N2-C3-C4-C5 130°; N12-C13-C14-C15 75°; C13-C14-C15-F16 64°; C14-C15-C18-C19 67°; C3 on C4 equatorial; C6 on C5 equatorial; N9 on C10 equatorial; C14 on C13 axial; C4 on C5 equatorial; C11 on C10 equatorial, 5.31

**O/N=C/[C@H]1[C@H](COc2nnsn2)C[C@H](S)C[C@H]1O[C@@H]1CCCO1**

1: H24-O1-N2-C3 180°; N2-C3-C4-C5 124°; C4-C5-C6-O7 177°; C5-C6-O7-C8 -79°; C6-O7-C8-N9 177°; C3 on C4 equatorial; C6 on C5 equatorial; S15 on C14 equatorial; O18 on C17 axial, 0.00
2: H24-O1-N2-C3 180°; N2-C3-C4-C5 -2°; C4-C5-C6-O7 179°; C5-C6-O7-C8 -179°; C6-O7-C8-N9 180°, 6.88
3: H24-O1-N2-C3 180°; N2-C3-C4-C5 -1°; C4-C5-C6-O7 172°; C5-C6-O7-C8 -179°; C6-O7-C8-N9 0°, 7.88
4: H24-O1-N2-C3 -179°; N2-C3-C4-C5 -3°; C4-C5-C6-O7 -174°; C5-C6-O7-C8 -75°; C6-O7-C8-N9 -8°, 8.06
5: H24-O1-N2-C3 -175°; N2-C3-C4-C5 -18°; C4-C5-C6-O7 176°; C5-C6-O7-C8 -81°; C6-O7-C8-N9 -12°, 8.40

**O/N=C/[C@H]1[C@H](COc2nnsn2)C[C@H](S)C[C@@H]1O[C@H]1CCCO1**

1: H24-O1-N2-C3 180°; N2-C3-C4-C5 124°; C4-C5-C6-O7 176°; C5-C6-O7-C8 -80°; C6-O7-C8-N9 179°; C3 on C4 equatorial; C6 on C5 equatorial; S15 on C14 equatorial; O18 on C17 equatorial, 0.00
2: H24-O1-N2-C3 -179°; N2-C3-C4-C5 112°; C4-C5-C6-O7 176°; C5-C6-O7-C8 178°; C6-O7-C8-N9 179°; C3 on C4 equatorial; C6 on C5 equatorial; S15 on C14 equatorial; O18 on C17 equatorial, 0.02
3: H24-O1-N2-C3 -179°; N2-C3-C4-C5 116°; C4-C5-C6-O7 79°; C5-C6-O7-C8 -167°; C6-O7-C8-N9 178°; C3 on C4 equatorial; C6 on C5 equatorial; S15 on C14 equatorial; O18 on C17 equatorial, 0.55
4: H24-O1-N2-C3 -178°; N2-C3-C4-C5 -21°; C4-C5-C6-O7 -58°; C5-C6-O7-C8 180°; C6-O7-C8-N9 1°; C3 on C4 equatorial; C6 on C5 equatorial; S15 on C14 equatorial; O18 on C17 equatorial, 0.55
5: H24-O1-N2-C3 -179°; N2-C3-C4-C5 115°; C4-C5-C6-O7 177°; C5-C6-O7-C8 -80°; C6-O7-C8-N9 -1°; C3 on C4 equatorial; C6 on C5 equatorial; S15 on C14 equatorial; O18 on C17 equatorial, 0.78

**O/N=C/[C@H]1[C@@H](COc2nnsn2)C[C@@H](S)C[C@H]1O[C@@H]1CCCO1**

1: H24-O1-N2-C3 -179°; N2-C3-C4-C5 -9°; C4-C5-C6-O7 -54°; C5-C6-O7-C8 178°; C6-O7-C8-N9 -179°; C3 on C4 axial; C6 on C5 equatorial; S15 on C14 equatorial; O18 on C17 equatorial, 0.00
2: H24-O1-N2-C3 -179°; N2-C3-C4-C5 9°; C4-C5-C6-O7 -161°; C5-C6-O7-C8 -178°; C6-O7-C8-N9 179°; C3 on C4 axial; C6 on C5 equatorial; S15 on C14 equatorial; O18 on C17 equatorial, 0.82
3: H24-O1-N2-C3 179°; N2-C3-C4-C5 111°; C4-C5-C6-O7 -169°; C5-C6-O7-C8 -179°; C6-O7-C8-N9 1°; C3 on C4 axial; C6 on C5 equatorial; S15 on C14 equatorial; O18 on C17 equatorial, 0.90
4: H24-O1-N2-C3 180°; N2-C3-C4-C5 103°; C4-C5-C6-O7 -59°; C5-C6-O7-C8 156°; C6-O7-C8-N9 7°; C3 on C4 axial; C6 on C5 equatorial; S15 on C14 equatorial; O18 on C17 equatorial, 1.37
5: H24-O1-N2-C3 179°; N2-C3-C4-C5 3°; C4-C5-C6-O7 -161°; C5-C6-O7-C8 -105°; C6-O7-C8-N9 177°; C3 on C4 axial; C6 on C5 equatorial; S15 on C14 equatorial; O18 on C17 equatorial, 1.99

**O/N=C/[C@H]1[C@@H](COc2nnsn2)C[C@@H](S)C[C@@H]1O[C@@H]1CCCO1**

1: H24-O1-N2-C3 179°; N2-C3-C4-C5 -118°; C4-C5-C6-O7 -47°; C5-C6-O7-C8 -73°; C6-O7-C8-N9 -7°; C3 on C4 axial; C6 on C5 equatorial; S15 on C14 equatorial; O18 on C17 axial, 0.00
2: H24-O1-N2-C3 -178°; N2-C3-C4-C5 -2°; C4-C5-C6-O7 -160°; C5-C6-O7-C8 -178°; C6-O7-C8-N9 -1°; C3 on C4 axial; C6 on C5 equatorial; S15 on C14 equatorial; O18 on C17 axial, 1.95
3: H24-O1-N2-C3 179°; N2-C3-C4-C5 130°; C4-C5-C6-O7 73°; C5-C6-O7-C8 -170°; C6-O7-C8-N9 -2°; C3 on C4 axial; C6 on C5 equatorial; S15 on C14 equatorial; O18 on C17 axial, 2.15
4: H24-O1-N2-C3 -180°; N2-C3-C4-C5 -123°; C4-C5-C6-O7 75°; C5-C6-O7-C8 177°; C6-O7-C8-N9 -180°; C3 on C4 axial; C6 on C5 equatorial; S15 on C14 equatorial; O18 on C17 axial, 2.69
5: H24-O1-N2-C3 -178°; N2-C3-C4-C5 -126°; C4-C5-C6-O7 75°; C5-C6-O7-C8 177°; C6-O7-C8-N9 0°; C3 on C4 axial; C6 on C5 equatorial; S15 on C14 equatorial; O18 on C17 axial, 3.73